**Calculated effects of one substituent (gas phase, 298.15 K, ±0.02 eV)**

Bond dissociation enthalpy

substituent	molecule	product	bond dissociation enthalpy (eV)
ethyl	CCc1ccc(C)cc1	CCc1c[c]c(C)cc1 + [H]	4.870
acetyl	CC(=O)c1ccc(C)cc1	CC(=O)c1c[c]c(C)cc1 + [H]	4.882
trifluoromethyl	Cc1ccc(C(F)(F)F)cc1	Cc1[c]cc(C(F)(F)F)cc1 + [H]	4.906
carbamoyl	Cc1ccc(C(N)=O)cc1	Cc1[c]cc(C(N)=O)cc1 + [H]	4.885
mercapto	Cc1ccc(S)cc1	Cc1[c]cc(S)cc1 + [H]	4.875
methylsulfonyl	Cc1ccc(S(C)(=O)=O)cc1	Cc1[c]cc(S(C)(=O)=O)cc1 + [H]	4.902
ethynyl	C#Cc1ccc(C)cc1	C#Cc1c[c]c(C)cc1 + [H]	4.889
dimethylamino	Cc1ccc(N(C)C)cc1	Cc1[c]cc(N(C)C)cc1 + [H]	4.854

Proton affinity

substituent	molecule	product	proton affinity (eV)
ethyl	CCCOCC(=O)O	CCC[OH+]CC(=O)O	8.573
propargyl	C#CCCOCC(=O)O	C#CCC[OH+]CC(=O)O	8.565
chloro	O=C(O)COCCl	O=C(O)C[OH+]CCl	8.014
acetyl	CC(=O)COCC(=O)O	CC(=O)C[OH+]CC(=O)O	8.532
acetoxy	CC(=O)OCOCC(=O)O	CC(=O)OC[OH+]CC(=O)O	8.411
methoxycarbonyl	COC(=O)COCC(=O)O	COC(=O)C[OH+]CC(=O)O	8.504
mercapto	O=C(O)COCS	O=C(O)C[OH+]CS	8.288
H	COCC(=O)O	C[OH+]CC(=O)O	8.370